Computed geometry and vibrations of OCC[C@@H]1CS[C@H]2NCC[C@@H]12, C8H15NOS (gas phase, Å, at the energy minimum)

Vibrational wavenumbers, cm⁻¹: 26, 48, 105, 149, 187, 250, 270, 304, 309, 345, 426, 447, 534, 582, 623, 705, 708, 746, 794, 834, 882, 884, 913, 936, 951, 970, 991, 1023, 1062, 1062, 1094, 1100, 1124, 1149, 1157, 1184, 1195, 1230, 1245, 1256, 1270, 1292, 1309, 1316, 1322, 1328, 1354, 1364, 1382, 1411, 1451, 1454, 1476, 1485, 1499, 1512, 1536, 3011, 3033, 3033, 3038, 3048, 3051, 3056, 3068, 3080, 3087, 3103, 3114, 3125, 3518, 3857
Zero-point energy: 144.1 kcal/mol
Entropy at 298.15 K (vibrations below 60 cm^-1 counted as 60): 430.3 J/(mol K)
Rotational constants (GHz): 1.790, 0.624, 0.524

26
OCC[C@@H]1CS[C@H]2NCC[C@@H]12 C8H15NOS
H 0.05 -1.92 1.16
C 0.89 0.34 -0.18
N 1.53 0.10 -2.53
H -1.37 -2.00 3.15
H -1.70 0.52 -1.20
H 0.73 0.21 -3.14
C -0.45 0.07 0.52
H 2.98 1.35 -1.68
H -0.81 0.99 0.98
H 0.04 2.03 -1.23
H 1.39 2.47 -0.17
H 1.90 2.15 -2.83
H -2.81 -0.21 3.45
C -0.30 -0.99 1.61
H -2.34 -1.68 1.72
O -2.02 -0.04 2.95
H 1.71 0.22 0.54
C -1.57 -1.26 2.37
H 0.46 -0.65 2.31
C 1.09 -0.67 -1.35
C -1.40 -0.34 -0.60
H 1.84 -1.43 -1.11
H -2.31 -0.82 -0.24
C 1.02 1.70 -0.85
C 1.94 1.41 -2.03
S -0.49 -1.53 -1.62